Calculated bond lengths and angles of Cl/C=C\[C@@H]1C[C@@H]1c1ccc(Cl)cc1 (gas phase, atoms numbered as in the SMILES, hydrogens last)

| bond | length (Å) |
| --- | --- |
| Cl1-C2 | 1.730 |
| C2=C3 | 1.332 |
| C3-C4 | 1.467 |
| C4-C5 | 1.512 |
| C5-C6 | 1.494 |
| C6-C7 | 1.490 |
| C7:C8 | 1.397 |
| C8:C9 | 1.388 |
| C9:C10 | 1.390 |
| C10-Cl11 | 1.732 |
| C10:C12 | 1.386 |
| C12:C13 | 1.392 |
| C6-C4 | 1.522 |
| C13:C7 | 1.392 |

| angle | value (degrees) |
| --- | --- |
| Cl1-C2-C3 | 123.5 |
| C2-C3-C4 | 126.3 |
| C3-C4-C5 | 118.8 |
| C3-C4-C6 | 119.2 |
| C5-C4-C6 | 59.0 |
| C4-C5-C6 | 60.8 |
| C5-C6-C7 | 121.5 |
| C5-C6-C4 | 60.1 |
| C7-C6-C4 | 120.4 |
| C6-C7-C8 | 119.6 |
| C6-C7-C13 | 121.8 |
| C8-C7-C13 | 118.6 |
| C7-C8-C9 | 121.1 |
| C8-C9-C10 | 119.1 |